Calculated conformers (isolated molecules, atoms numbered as in the SMILES, hydrogens last, from a machine-learned potential, ±0.4 kJ/mol)

**CC(C)(C)CN[C@H]1O[C@H]2[C@H](C[C@H]2[N+](=O)[O-])[C@@H]1NO**

conformer: shape | energy above the lowest (kJ/mol)
1: C1-C2-C5-N6 178°; C2-C5-N6-C7 166°; C5-N6-C7-O8 67°; C11-C12-N13-O14 15°; C10-C16-N17-O18 78° | 0.0
2: C1-C2-C5-N6 63°; C2-C5-N6-C7 -123°; C5-N6-C7-O8 71°; C11-C12-N13-O14 12°; C10-C16-N17-O18 78° | 9.6
3: C1-C2-C5-N6 -63°; C2-C5-N6-C7 165°; C5-N6-C7-O8 64°; C11-C12-N13-O14 13°; C10-C16-N17-O18 52° | 11.1
4: C1-C2-C5-N6 -177°; C2-C5-N6-C7 -135°; C5-N6-C7-O8 -52°; C11-C12-N13-O14 -169°; C10-C16-N17-O18 55° | 14.5
5: C1-C2-C5-N6 -62°; C2-C5-N6-C7 165°; C5-N6-C7-O8 65°; C11-C12-N13-O14 11°; C10-C16-N17-O18 -59° | 18.8

**CC(C)(C)CNc1ccc(S(N)(=O)=O)c(F)c1**

1: C1-C2-C5-N6 61°; C2-C5-N6-C7 179°; C5-N6-C7-C8 -167°; C9-C10-S11-N12 -123°; C10-S11-N12-H32 -113° | 0.0
2: C1-C2-C5-N6 -179°; C2-C5-N6-C7 -94°; C5-N6-C7-C8 174°; C9-C10-S11-N12 -123°; C10-S11-N12-H32 -116° | 0.5
3: C1-C2-C5-N6 -60°; C2-C5-N6-C7 -109°; C5-N6-C7-C8 16°; C9-C10-S11-N12 122°; C10-S11-N12-H32 -117° | 0.9
4: C1-C2-C5-N6 -178°; C2-C5-N6-C7 -99°; C5-N6-C7-C8 3°; C9-C10-S11-N12 -122°; C10-S11-N12-H32 117° | 1.1

**CC(C)(C)CNc1cccc(CNc2ncon2)c1C(F)(F)F**

1: C1-C2-C5-N6 61°; C2-C5-N6-C7 -179°; C5-N6-C7-C8 10°; C10-C11-C12-N13 106°; C11-C12-N13-C14 -74° | 0.0
2: C1-C2-C5-N6 63°; C2-C5-N6-C7 -105°; C5-N6-C7-C8 11°; C10-C11-C12-N13 105°; C11-C12-N13-C14 -74° | 2.5
3: C1-C2-C5-N6 60°; C2-C5-N6-C7 173°; C5-N6-C7-C8 13°; C10-C11-C12-N13 -85°; C11-C12-N13-C14 169° | 6.6
4: C1-C2-C5-N6 179°; C2-C5-N6-C7 175°; C5-N6-C7-C8 11°; C10-C11-C12-N13 -83°; C11-C12-N13-C14 163° | 11.1
5: C1-C2-C5-N6 -60°; C2-C5-N6-C7 -177°; C5-N6-C7-C8 -10°; C10-C11-C12-N13 -20°; C11-C12-N13-C14 164° | 13.1